# Computed conformers (gas phase, atoms numbered as in the SMILES, hydrogens last, ±0.004 eV)

## O=C(/C=C\O)OCc1ccccc1

conformer: shape | energy above the lowest (eV)
1: O1-C2-C3-C4 0°; C3-C4-O5-H16 0°; O1-C2-O6-C7 -2°; C2-O6-C7-C8 -86°; O6-C7-C8-C9 -83°; hydrogen bond O5-H···O1 1.75 Å | 0.000
2: O1-C2-C3-C4 0°; C3-C4-O5-H16 0°; O1-C2-O6-C7 0°; C2-O6-C7-C8 180°; O6-C7-C8-C9 -90°; hydrogen bond O5-H···O1 1.75 Å | 0.023
3: O1-C2-C3-C4 0°; C3-C4-O5-H16 0°; O1-C2-O6-C7 1°; C2-O6-C7-C8 134°; O6-C7-C8-C9 -74°; hydrogen bond O5-H···O1 1.75 Å | 0.055
4: O1-C2-C3-C4 180°; C3-C4-O5-H16 0°; O1-C2-O6-C7 0°; C2-O6-C7-C8 180°; O6-C7-C8-C9 -89° | 0.163

## CN[C@H]1CCC[C@H]1N

1: C1-N2-C3-C4 84°; C6-C7-N8-H21 -161°; hydrogen bond N2-H···N8 2.28 Å | 0.000
2: C1-N2-C3-C4 70°; C6-C7-N8-H21 -58° | 0.026
3: C1-N2-C3-C4 71°; C6-C7-N8-H21 -86° | 0.032
4: C1-N2-C3-C4 174°; C6-C7-N8-H21 42° | 0.055
5: C1-N2-C3-C4 147°; C6-C7-N8-H21 -64° | 0.082

## CN[C@H]1CCC[C@@H]1N

1: C1-N2-C3-C4 74°; C6-C7-N8-H21 72° | 0.000
2: C1-N2-C3-C4 66°; C6-C7-N8-H21 -169° | 0.040
3: C1-N2-C3-C4 149°; C6-C7-N8-H21 169° | 0.099
4: C1-N2-C3-C4 -46°; C6-C7-N8-H21 -53° | 0.104
5: C1-N2-C3-C4 162°; C6-C7-N8-H21 -53° | 0.105

## CC(C)[C@H](N)CC1CCC1

1: C1-C2-C4-N5 63°; C2-C4-N5-H19 -61°; C2-C4-C6-C7 -164°; C4-C6-C7-C8 68° | 0.000
2: C1-C2-C4-N5 66°; C2-C4-N5-H19 -171°; C2-C4-C6-C7 -58°; C4-C6-C7-C8 -63° | 0.001
3: C1-C2-C4-N5 -60°; C2-C4-N5-H19 68°; C2-C4-C6-C7 -166°; C4-C6-C7-C8 178° | 0.014
4: C1-C2-C4-N5 -166°; C2-C4-N5-H19 179°; C2-C4-C6-C7 -168°; C4-C6-C7-C8 -77° | 0.017
5: C1-C2-C4-N5 -59°; C2-C4-N5-H19 60°; C2-C4-C6-C7 58°; C4-C6-C7-C8 177° | 0.044

## C=Cc1nccc([N+](=O)[O-])n1

1: C1-C2-C3-N4 -180°; C6-C7-N8-O9 -180° | 0.000
2: C1-C2-C3-N4 0°; C6-C7-N8-O9 1° | 0.013

16
C=Cc1nccc([N+](=O)[O-])n1 conformer 1, 0.000 eV
C 2.928 0.587 -0.029
C 2.218 -0.543 -0.012
C 0.753 -0.568 -0.000
N 0.170 -1.774 0.020
C -1.162 -1.798 0.033
C -1.937 -0.646 0.025
C -1.205 0.526 0.002
N -1.932 1.831 -0.010
O -1.274 2.849 -0.034
O -3.154 1.763 0.006
N 0.098 0.605 -0.011
H 2.436 1.549 -0.036
H 4.007 0.559 -0.035
H 2.691 -1.514 -0.005
H -1.625 -2.775 0.052
H -3.013 -0.652 0.035

16
C=Cc1nccc([N+](=O)[O-])n1 conformer 2, 0.013 eV
C -2.670 -1.064 -1.447
C -1.844 -1.141 -0.401
C -0.641 -0.314 -0.263
N -0.342 0.565 -1.230
C 0.754 1.294 -1.061
C 1.577 1.176 0.056
C 1.155 0.233 0.969
N 1.964 0.011 2.203
O 2.954 0.721 2.328
O 1.593 -0.841 2.981
N 0.082 -0.511 0.850
H -3.544 -1.695 -1.504
H -2.478 -0.372 -2.253
H -2.019 -1.827 0.415
H 0.990 2.001 -1.845
H 2.468 1.762 0.202

## CC(C)(C)[C@H](O)/C=C/C(=O)S

1: C1-C2-C5-O6 -57°; C2-C5-O6-H22 64°; C2-C5-C7-C8 121°; C7-C8-C9-O10 0°; C8-C9-S11-H25 -180° | 0.000
2: C1-C2-C5-O6 -179°; C2-C5-O6-H22 178°; C2-C5-C7-C8 -116°; C7-C8-C9-O10 -180°; C8-C9-S11-H25 180° | 0.009
3: C1-C2-C5-O6 63°; C2-C5-O6-H22 64°; C2-C5-C7-C8 121°; C7-C8-C9-O10 0°; C8-C9-S11-H25 0° | 0.051
4: C1-C2-C5-O6 -178°; C2-C5-O6-H22 -69°; C2-C5-C7-C8 -115°; C7-C8-C9-O10 -3°; C8-C9-S11-H25 180° | 0.065